**Isomers, calculated (gas phase, 298.15 K, from a machine-learned potential, ±0.3 kcal/mol)**

C14H14N2:

isomer,relative enthalpy (kcal/mol)
NCc1cccc(/C=N\c2ccccc2)c1,4.0
NCc1cccc(/C=N/c2ccccc2)c1,0.0

C12H25BN2O3:

isomer,relative enthalpy (kcal/mol)
CCO[C@H]1CC[C@H]2CN(B(O)O)[C@@H](CN)C[C@H]2C1,7.7
CCO[C@H]1CC[C@H]2CN(B(O)O)[C@H](CN)C[C@H]2C1,7.7
CCO[C@H]1CC[C@H]2CN(B(O)O)[C@H](CN)C[C@@H]2C1,1.3
CCO[C@H]1CC[C@H]2CN(B(O)O)[C@@H](CN)C[C@@H]2C1,0.0